Geometry of CC(=O)OCOC(=O)Cc1ccc(C#N)cc1, C12H11NO4, computed (gas phase, Å, at the energy minimum)

28
CC(=O)OCOC(=O)Cc1ccc(C#N)cc1 C12H11NO4
C -1.155 -1.309 1.832
O 1.351 1.891 1.647
C 1.228 -1.002 -0.282
H -1.192 -3.143 0.772
H -1.736 -2.204 -1.400
H -1.657 0.652 3.338
C -0.388 -1.003 -2.551
N 1.568 0.992 -4.667
H -1.009 -0.995 -3.434
C 1.637 -0.317 -1.416
O -0.221 -0.513 2.416
H -0.343 2.085 -0.840
H 1.842 -0.979 0.607
H 0.083 1.132 3.516
H 0.825 3.352 -0.412
C -0.788 -1.683 -1.410
C 1.239 0.404 -3.725
C 0.827 -0.316 -2.554
H -0.892 3.485 0.072
O -2.338 -1.143 1.925
C 0.260 2.072 1.181
H 0.367 -2.776 1.551
C 0.014 -1.691 -0.270
C -0.689 0.745 2.862
C -0.471 -2.361 0.994
O -0.882 1.590 1.749
H 2.573 0.223 -1.422
C -0.054 2.810 -0.080

Rotational constants (GHz): 0.702, 0.364, 0.280